## Conformers (calculated, isolated molecules, atoms numbered as in the SMILES, hydrogens last, ±0.4 kJ/mol)

### C(Cc1nn[nH]n1)C[C@@H]1NCN[C@@H]2CCC[C@@H]12

{"conformer": "1", "shape": "C8-C1-C2-C3 -55°; C1-C2-C3-N4 102°; C2-C1-C8-C9 -56°; C1-C8-C9-N10 -57°; C8 on C9 equatorial; C14 on C13 equatorial; C16 on C17 equatorial", "energy_above_the_lowest_kj_per_mol": 0.0}
{"conformer": "2", "shape": "C8-C1-C2-C3 -63°; C1-C2-C3-N4 96°; C2-C1-C8-C9 -177°; C1-C8-C9-N10 -60°; C8 on C9 equatorial; C14 on C13 equatorial; C16 on C17 equatorial", "energy_above_the_lowest_kj_per_mol": 5.2}
{"conformer": "3", "shape": "C8-C1-C2-C3 179°; C1-C2-C3-N4 -72°; C2-C1-C8-C9 -179°; C1-C8-C9-N10 -60°; C8 on C9 equatorial; C14 on C13 equatorial; C16 on C17 equatorial", "energy_above_the_lowest_kj_per_mol": 5.4}
{"conformer": "4", "shape": "C8-C1-C2-C3 -171°; C1-C2-C3-N4 78°; C2-C1-C8-C9 -57°; C1-C8-C9-N10 -54°; C8 on C9 equatorial; C14 on C13 equatorial; C16 on C17 equatorial", "energy_above_the_lowest_kj_per_mol": 5.6}
{"conformer": "5", "shape": "C8-C1-C2-C3 -178°; C1-C2-C3-N4 84°; C2-C1-C8-C9 -178°; C1-C8-C9-N10 67°; C8 on C9 equatorial; C14 on C13 equatorial; C16 on C17 equatorial", "energy_above_the_lowest_kj_per_mol": 8.3}

### C(Cc1nn[nH]n1)C[C@@H]1NCN[C@H]2CCC[C@@H]12

{"conformer": "1", "shape": "C8-C1-C2-C3 76°; C1-C2-C3-N4 -136°; C2-C1-C8-C9 -64°; C1-C8-C9-N10 -63°; C8 on C9 equatorial; C14 on C13 axial; C16 on C17 equatorial", "energy_above_the_lowest_kj_per_mol": 0.0}
{"conformer": "2", "shape": "C8-C1-C2-C3 180°; C1-C2-C3-N4 -75°; C2-C1-C8-C9 -175°; C1-C8-C9-N10 -56°; C8 on C9 axial; C14 on C13 equatorial; C16 on C17 axial", "energy_above_the_lowest_kj_per_mol": 3.6}
{"conformer": "3", "shape": "C8-C1-C2-C3 64°; C1-C2-C3-N4 40°; C2-C1-C8-C9 -166°; C1-C8-C9-N10 -159°; C8 on C9 axial; C14 on C13 equatorial; C16 on C17 axial", "energy_above_the_lowest_kj_per_mol": 3.7}
{"conformer": "4", "shape": "C8-C1-C2-C3 -63°; C1-C2-C3-N4 96°; C2-C1-C8-C9 -179°; C1-C8-C9-N10 -63°; C8 on C9 equatorial; C14 on C13 axial; C16 on C17 equatorial", "energy_above_the_lowest_kj_per_mol": 4.7}
{"conformer": "5", "shape": "C8-C1-C2-C3 -173°; C1-C2-C3-N4 -88°; C2-C1-C8-C9 -56°; C1-C8-C9-N10 -49°; C8 on C9 axial; C14 on C13 equatorial; C16 on C17 axial", "energy_above_the_lowest_kj_per_mol": 4.7}

### C(Cc1nn[nH]n1)C[C@@H]1NCN[C@H]2CCC[C@H]12

{"conformer": "1", "shape": "C8-C1-C2-C3 64°; C1-C2-C3-N4 68°; C2-C1-C8-C9 -178°; C1-C8-C9-N10 -57°", "energy_above_the_lowest_kj_per_mol": 0.0}
{"conformer": "2", "shape": "C8-C1-C2-C3 -57°; C1-C2-C3-N4 107°; C2-C1-C8-C9 -58°; C1-C8-C9-N10 -56°", "energy_above_the_lowest_kj_per_mol": 1.1}
{"conformer": "3", "shape": "C8-C1-C2-C3 180°; C1-C2-C3-N4 77°; C2-C1-C8-C9 -177°; C1-C8-C9-N10 -60°", "energy_above_the_lowest_kj_per_mol": 1.3}
{"conformer": "4", "shape": "C8-C1-C2-C3 -62°; C1-C2-C3-N4 102°; C2-C1-C8-C9 -177°; C1-C8-C9-N10 -152°", "energy_above_the_lowest_kj_per_mol": 2.5}

### C(Cc1nnno1)C[C@@]12CSCC[C@H]1CN2

{"conformer": "1", "shape": "C8-C1-C2-C3 -61°; C1-C2-C3-N4 123°; C2-C1-C8-C9 173°; C1-C8-C9-C10 67°; C8 on C9 axial; N16 on C9 equatorial; C15 on C14 equatorial", "energy_above_the_lowest_kj_per_mol": 0.0}
{"conformer": "2", "shape": "C8-C1-C2-C3 179°; C1-C2-C3-N4 103°; C2-C1-C8-C9 173°; C1-C8-C9-C10 66°; C8 on C9 axial; N16 on C9 equatorial; C15 on C14 equatorial", "energy_above_the_lowest_kj_per_mol": 3.1}
{"conformer": "3", "shape": "C8-C1-C2-C3 67°; C1-C2-C3-N4 59°; C2-C1-C8-C9 60°; C1-C8-C9-C10 49°; C8 on C9 axial; N16 on C9 equatorial; C15 on C14 equatorial", "energy_above_the_lowest_kj_per_mol": 7.4}
{"conformer": "4", "shape": "C8-C1-C2-C3 -180°; C1-C2-C3-N4 -106°; C2-C1-C8-C9 55°; C1-C8-C9-C10 50°; C8 on C9 axial; N16 on C9 equatorial; C15 on C14 equatorial", "energy_above_the_lowest_kj_per_mol": 7.8}

### C(Nc1nn[nH]n1)c1nn[nH]n1

{"conformer": "1", "shape": "C8-C1-N2-C3 -68°; C1-N2-C3-N4 160°; N2-C1-C8-N9 -46°", "energy_above_the_lowest_kj_per_mol": 0.0}
{"conformer": "2", "shape": "C8-C1-N2-C3 66°; C1-N2-C3-N4 21°; N2-C1-C8-N9 36°", "energy_above_the_lowest_kj_per_mol": 0.0}
{"conformer": "3", "shape": "C8-C1-N2-C3 177°; C1-N2-C3-N4 -165°; N2-C1-C8-N9 -42°", "energy_above_the_lowest_kj_per_mol": 0.2}
{"conformer": "4", "shape": "C8-C1-N2-C3 176°; C1-N2-C3-N4 19°; N2-C1-C8-N9 -35°", "energy_above_the_lowest_kj_per_mol": 0.8}
{"conformer": "5", "shape": "C8-C1-N2-C3 -172°; C1-N2-C3-N4 -19°; N2-C1-C8-N9 -159°", "energy_above_the_lowest_kj_per_mol": 2.9}

### C1CC(C[C@@]23CCC[C@@H]2[C@@H]2SCC[C@@H]2NC3)C1

{"conformer": "1", "shape": "C2-C3-C4-C5 83°; C3-C4-C5-C6 72°; C4 on C5 equatorial; C6 on C5 axial; C8 on C9 equatorial; S11 on C10 axial; C13 on C14 equatorial", "energy_above_the_lowest_kj_per_mol": 0.0}
{"conformer": "2", "shape": "C2-C3-C4-C5 171°; C3-C4-C5-C6 -179°; C4 on C5 equatorial; C6 on C5 axial; C8 on C9 equatorial; S11 on C10 axial; C13 on C14 equatorial", "energy_above_the_lowest_kj_per_mol": 3.2}
{"conformer": "3", "shape": "C2-C3-C4-C5 174°; C3-C4-C5-C6 -51°", "energy_above_the_lowest_kj_per_mol": 4.7}
{"conformer": "4", "shape": "C2-C3-C4-C5 178°; C3-C4-C5-C6 71°", "energy_above_the_lowest_kj_per_mol": 5.0}
{"conformer": "5", "shape": "C2-C3-C4-C5 -170°; C3-C4-C5-C6 63°", "energy_above_the_lowest_kj_per_mol": 9.6}